# Calculated reaction thermochemistry (isolated molecules, 298.15 K, machine-learned potential, ±0.6 kcal/mol)

reaction,heat of reaction (kcal/mol),Gibbs energy of reaction (kcal/mol)
CN(C)CC=NCCN + ClCl -> CN(C)CC=NCC(N)Cl + Cl,-34.8,-34.1
CN(C)CC=NCCN + [H][H] -> CN(C)CCNCCN,-18.7,-8.9
CN(C)CC=NCCl + ClCl -> CN(C)C(Cl)C=NCCl + Cl,-32.8,-32.4
CN(C)CC=NCCl + O -> CN(C)CC=NCO + Cl,2.2,2.6
CN(C)CC=NCF + [H][H] -> CN(C)CCNCF,-22.8,-14.3
CN(C)CC=NCF + C -> C=NCF + CCN(C)C,7.8,6.2
CN(C)CC=NCN + C -> CC=NCN + CN(C)C,2.9,1.6
CN(C)CC=NCN + ClCl -> CN(CCl)CC=NCN + Cl,-33.1,-32.4
CN(C)CC=NCO -> CN(C)CC=NC=O + [H][H],12.8,4.1
CN(C)CC=NCO + ClCl -> CN(C)CC=NC(O)Cl + Cl,-34.2,-33.4
CN(C)CC=NCS + ClCl -> CN(CCl)CC=NCS + Cl,-33.4,-32.7
CN(C)CC=NCS + ClCl -> CN(C)C(Cl)C=NCS + Cl,-32.9,-32.4
CN(C)CN=CCBr + C -> CBr + CC=NCN(C)C,2.5,0.9
CN(C)CN=CCBr + C -> C=NCN(C)C + CCBr,6.8,4.8
CN(C)CN=CCC#N + O -> CN(C)CN=CCC(N)=O,-20.3,-8.7
CN(C)CN=CCC#N + ClCl -> CN(C)C(Cl)N=CCC#N + Cl,-34.5,-34.0